## Electron affinities of radicals, computed (gas phase, 298.15 K, machine-learned potential, ±2 kJ/mol)

radical: anion | electron affinity (kJ/mol)
CC#CCC([NH])N: CC#CCC([NH-])N | 109.8
NC(=O)[CH]C(N)CC1CC1: NC(=O)[CH-]C(N)CC1CC1 | 158.9
C=CN1CC[C](S(C)(=O)=O)CC1=O: C=CN1CC[C-](S(C)(=O)=O)CC1=O | 224.2
C=CN1CCC(S(C)(=O)=O)[CH]C1=O: C=CN1CCC(S(C)(=O)=O)[CH-]C1=O | 239.5
[CH2]S(=O)(=O)C1CCN(C=C)C(=O)C1: C=CN1CCC(S([CH2-])(=O)=O)CC1=O | 261.0
[NH]C(=O)CC(N)CC1CC1: [NH-]C(=O)CC(N)CC1CC1 | 283.6
[C]#Cc1cc(F)cc(SC)c1: [C-]#Cc1cc(F)cc(SC)c1 | 334.8
O=C([N]c1cnno1)C12CCSCC1CCN2: O=C([N-]c1cnno1)C12CCSCC1CCN2 | 373.6